Computed bonds broken and formed (isolated molecules, 298.15 K, bond dissociation enthalpies in kJ/mol, ±3 kJ/mol)

CS(=O)(=O)C1CCN(Cc2ccccc2)C1 + hydrogen peroxide, OO → CS(=O)(=O)C1CCN(O)C1 + benzyl alcohol, OCc1ccccc1; broken N-C in CS(=O)(=O)C1CCN(Cc2ccccc2)C1 288.0, O-O in hydrogen peroxide, OO 209.5; formed N-O in CS(=O)(=O)C1CCN(O)C1 257.5, C-O in benzyl alcohol, OCc1ccccc1 340.2; ΔH 497.5 - 597.7 = -100.2 kJ/mol